## Calculated conformers (gas phase, atoms numbered as in the SMILES, hydrogens last, from a machine-learned potential, ±0.004 eV)

### NCCNC(=O)[C@H](N)CN

conformer	shape	ΔE (eV)
1	H11-N1-C2-C3 -64°; N1-C2-C3-N4 58°; C2-C3-N4-C5 -97°; C3-N4-C5-O6 -4°; N4-C5-C7-N8 -21°; hydrogen bond N4-H···N8 2.12 Å	0.000
2	H11-N1-C2-C3 -154°; N1-C2-C3-N4 79°; C2-C3-N4-C5 -87°; C3-N4-C5-O6 2°; N4-C5-C7-N8 15°; hydrogen bond N1-H···O6 2.17 Å; hydrogen bond N4-H···N8 2.14 Å	0.107
3	H11-N1-C2-C3 -176°; N1-C2-C3-N4 -62°; C2-C3-N4-C5 -83°; C3-N4-C5-O6 2°; N4-C5-C7-N8 167°; hydrogen bond N4-H···N10 2.02 Å	0.127
4	H11-N1-C2-C3 168°; N1-C2-C3-N4 -62°; C2-C3-N4-C5 -92°; C3-N4-C5-O6 -7°; N4-C5-C7-N8 -21°	0.135
5	H11-N1-C2-C3 -172°; N1-C2-C3-N4 -61°; C2-C3-N4-C5 -84°; C3-N4-C5-O6 3°; N4-C5-C7-N8 -19°; hydrogen bond N10-H···O6 2.18 Å	0.148

### NCCNC(=O)[C@H](N)CO

conformer	shape	ΔE (eV)
1	H11-N1-C2-C3 168°; N1-C2-C3-N4 51°; C2-C3-N4-C5 -86°; C3-N4-C5-O6 -16°; N4-C5-C7-N8 21°; hydrogen bond O10-H···N1 1.95 Å	0.000
2	H11-N1-C2-C3 -76°; N1-C2-C3-N4 -62°; C2-C3-N4-C5 -91°; C3-N4-C5-O6 -6°; N4-C5-C7-N8 -21°; hydrogen bond O10-H···O6 1.93 Å	0.044
3	H11-N1-C2-C3 53°; N1-C2-C3-N4 59°; C2-C3-N4-C5 -100°; C3-N4-C5-O6 -1°; N4-C5-C7-N8 -28°	0.050
4	H11-N1-C2-C3 -61°; N1-C2-C3-N4 178°; C2-C3-N4-C5 -86°; C3-N4-C5-O6 -3°; N4-C5-C7-N8 -30°	0.080
5	H11-N1-C2-C3 -173°; N1-C2-C3-N4 55°; C2-C3-N4-C5 171°; C3-N4-C5-O6 -10°; N4-C5-C7-N8 13°	0.148

### NCCNC(=O)C(N)N

conformer	shape	ΔE (eV)
1	H10-N1-C2-C3 171°; N1-C2-C3-N4 -57°; C2-C3-N4-C5 -154°; C3-N4-C5-O6 4°; N4-C5-C7-N8 -24°	0.000
2	H10-N1-C2-C3 171°; N1-C2-C3-N4 -57°; C2-C3-N4-C5 -151°; C3-N4-C5-O6 0°; N4-C5-C7-N8 -102°	0.011
3	H10-N1-C2-C3 -173°; N1-C2-C3-N4 -61°; C2-C3-N4-C5 -82°; C3-N4-C5-O6 -1°; N4-C5-C7-N8 152°	0.014
4	H10-N1-C2-C3 -62°; N1-C2-C3-N4 59°; C2-C3-N4-C5 -99°; C3-N4-C5-O6 3°; N4-C5-C7-N8 101°	0.026
5	H10-N1-C2-C3 71°; N1-C2-C3-N4 -176°; C2-C3-N4-C5 80°; C3-N4-C5-O6 3°; N4-C5-C7-N8 -152°	0.036

### NCCNC(=O)[C@H](N)[SiH3]

conformer	shape	ΔE (eV)
1	H10-N1-C2-C3 169°; N1-C2-C3-N4 -58°; C2-C3-N4-C5 -140°; C3-N4-C5-O6 -1°; N4-C5-C7-N8 -13°	0.000
2	H10-N1-C2-C3 61°; N1-C2-C3-N4 -60°; C2-C3-N4-C5 -78°; C3-N4-C5-O6 -4°; N4-C5-C7-N8 14°	0.009
3	H10-N1-C2-C3 -173°; N1-C2-C3-N4 -60°; C2-C3-N4-C5 -84°; C3-N4-C5-O6 1°; N4-C5-C7-N8 -12°	0.019
4	H10-N1-C2-C3 57°; N1-C2-C3-N4 177°; C2-C3-N4-C5 -81°; C3-N4-C5-O6 -5°; N4-C5-C7-N8 12°	0.028
5	H10-N1-C2-C3 57°; N1-C2-C3-N4 177°; C2-C3-N4-C5 -84°; C3-N4-C5-O6 -3°; N4-C5-C7-N8 -14°	0.047

### NCCNC(=O)[C@H](N)c1ccc(Cl)cc1

conformer	shape	ΔE (eV)
1	H16-N1-C2-C3 -167°; N1-C2-C3-N4 -56°; C2-C3-N4-C5 -75°; C3-N4-C5-O6 -10°; N4-C5-C7-N8 26°	0.000
2	H16-N1-C2-C3 -168°; N1-C2-C3-N4 -57°; C2-C3-N4-C5 -76°; C3-N4-C5-O6 -8°; N4-C5-C7-N8 26°	0.000
3	H16-N1-C2-C3 57°; N1-C2-C3-N4 178°; C2-C3-N4-C5 -82°; C3-N4-C5-O6 -8°; N4-C5-C7-N8 22°	0.065
4	H16-N1-C2-C3 59°; N1-C2-C3-N4 61°; C2-C3-N4-C5 84°; C3-N4-C5-O6 -3°; N4-C5-C7-N8 24°	0.067
5	H16-N1-C2-C3 78°; N1-C2-C3-N4 -58°; C2-C3-N4-C5 -81°; C3-N4-C5-O6 2°; N4-C5-C7-N8 -144°	0.108

### NCCNC(=O)[C@H](N)c1ccccc1

conformer	shape	ΔE (eV)
1	H15-N1-C2-C3 169°; N1-C2-C3-N4 -59°; C2-C3-N4-C5 -131°; C3-N4-C5-O6 -6°; N4-C5-C7-N8 24°	0.000
2	H15-N1-C2-C3 81°; N1-C2-C3-N4 59°; C2-C3-N4-C5 101°; C3-N4-C5-O6 16°; N4-C5-C7-N8 -155°; hydrogen bond N8-H···O6 2.18 Å	0.038
3	H15-N1-C2-C3 162°; N1-C2-C3-N4 56°; C2-C3-N4-C5 78°; C3-N4-C5-O6 13°; N4-C5-C7-N8 -169°	0.056
4	H15-N1-C2-C3 -176°; N1-C2-C3-N4 66°; C2-C3-N4-C5 -120°; C3-N4-C5-O6 -8°; N4-C5-C7-N8 28°	0.056
5	H15-N1-C2-C3 75°; N1-C2-C3-N4 -178°; C2-C3-N4-C5 -78°; C3-N4-C5-O6 -8°; N4-C5-C7-N8 23°	0.069